Computed forces (±9 meV/Å), one bond to hydrogen stretched or pressed. Atoms in the order of the SMILES, hydrogens last

| molecule | bond | relaxed length (Å) | length (Å) | force on H, away from its neighbour (meV/Å) | energy above the relaxed shape (meV) |
| --- | --- | --- | --- | --- | --- |
| CS(=O)(=O)Cc1cccc(C=O)c1 | C11–H22 | 1.103 | 1.015 | 3504 | 143 |